# Bond dissociation enthalpies of C#CN1CC(Cc2ccccc2)CC1=O, calculated (gas phase, 298.15 K, from a machine-learned potential, ±0.03 eV)

bond	radicals formed	bond dissociation enthalpy (eV)
C-N	[C]#C + O=C1CC(Cc2ccccc2)C[N]1	5.372
C-C	C#CN1C[CH]CC1=O + [CH2]c1ccccc1	3.321
C-C	C#CN1CC([CH2])CC1=O + [c]1ccccc1	4.494
C-H	[C]#CN1CC(Cc2ccccc2)CC1=O + [H]	5.315
C-H	C#CN1[CH]C(Cc2ccccc2)CC1=O + [H]	4.110
C-H	C#CN1C[C](Cc2ccccc2)CC1=O + [H]	4.201
C-H	C#CN1CC([CH]c2ccccc2)CC1=O + [H]	3.873
C-H	C#CN1CC(Cc2[c]cccc2)CC1=O + [H]	4.884
C-H	C#CN1CC(Cc2c[c]ccc2)CC1=O + [H]	4.888
C-H	C#CN1CC(Cc2cc[c]cc2)CC1=O + [H]	4.902
C-H	C#CN1CC(Cc2ccccc2)[CH]C1=O + [H]	4.127